**Geometry and vibrations, calculated (isolated molecules, Å, at the energy minimum)**

**CS(=O)(=O)[C@@H]1CC[C@H](NS(=O)(=O)[C@@H]2NCCCS2)SC1, C10H20N2O4S4**

40
C10H20N2O4S4
C 0.405 -3.145 3.049
S -1.039 -2.343 3.682
O -2.097 -3.310 3.710
O -0.659 -1.651 4.880
C -1.482 -1.101 2.469
C -1.813 -1.709 1.111
C -2.393 -0.668 0.158
C -1.447 0.499 -0.125
N -0.234 0.108 -0.848
S -0.293 -0.154 -2.471
O 0.573 -1.272 -2.718
O -1.662 -0.166 -2.888
C 0.479 1.296 -3.286
N 1.896 1.211 -3.428
C 2.701 1.444 -2.232
C 2.519 2.869 -1.741
C 1.095 3.110 -1.272
S -0.118 2.847 -2.594
S -1.022 1.392 1.395
C -0.435 -0.001 2.388
H 0.653 -3.897 3.794
H 1.217 -2.427 2.963
H 0.180 -3.622 2.100
H -2.392 -0.691 2.919
H -0.911 -2.150 0.673
H -2.527 -2.521 1.243
H -2.640 -1.136 -0.794
H -3.313 -0.261 0.580
H -1.952 1.238 -0.744
H 0.325 -0.614 -0.417
H 0.011 1.229 -4.271
H 2.128 0.318 -3.843
H 3.739 1.281 -2.517
H 2.468 0.743 -1.420
H 3.198 3.050 -0.906
H 2.772 3.559 -2.546
H 0.942 4.148 -0.980
H 0.850 2.475 -0.422
H -0.224 0.403 3.376
H 0.502 -0.381 1.974

Vibrational wavenumbers, cm⁻¹: 18, 27, 38, 46, 65, 106, 124, 131, 156, 161, 190, 208, 219, 222, 248, 267, 270, 296, 301, 316, 344, 373, 382, 394, 400, 406, 416, 449, 486, 492, 515, 528, 551, 594, 622, 674, 705, 712, 714, 749, 768, 797, 820, 860, 869, 874, 878, 916, 943, 966, 967, 983, 991, 1000, 1027, 1079, 1080, 1083, 1096, 1134, 1150, 1152, 1163, 1185, 1208, 1212, 1219, 1232, 1262, 1272, 1289, 1297, 1303, 1312, 1321, 1336, 1349, 1351, 1371, 1374, 1387, 1387, 1392, 1411, 1445, 1462, 1464, 1474, 1480, 1481, 1490, 1508, 1514, 1516, 2982, 3019, 3029, 3044, 3048, 3055, 3062, 3064, 3068, 3096, 3100, 3108, 3111, 3112, 3122, 3123, 3165, 3178, 3538, 3573
Zero-point energy: 846 kJ/mol
Entropy at 298.15 K (vibrations below 60 cm^-1 counted as 60): 623.7 J/(mol K)
Rotational constants (GHz): 0.498, 0.130, 0.124

**O=[N+]([O-])c1c(O)cccc1NO, C6H6N2O4**

18
C6H6N2O4
O 2.537 0.752 -0.916
N 2.136 0.285 0.143
O 2.918 0.033 1.072
C 0.733 0.034 0.321
C 0.249 -0.280 1.616
O 1.026 -0.393 2.696
C -1.116 -0.470 1.805
C -1.977 -0.367 0.731
C -1.519 -0.084 -0.549
C -0.163 0.120 -0.782
N 0.297 0.298 -2.082
O -0.719 0.685 -2.980
H 1.949 -0.299 2.397
H -1.460 -0.698 2.802
H -3.036 -0.514 0.886
H -2.201 -0.008 -1.376
H 1.075 0.934 -2.162
H -0.728 -0.029 -3.623

Vibrational wavenumbers, cm⁻¹: 54, 96, 153, 218, 252, 285, 327, 332, 382, 410, 433, 486, 535, 587, 608, 648, 711, 728, 750, 790, 813, 829, 877, 884, 999, 1014, 1085, 1110, 1148, 1193, 1259, 1295, 1328, 1367, 1388, 1413, 1418, 1500, 1526, 1592, 1643, 1663, 3197, 3225, 3256, 3526, 3593, 3812
Zero-point energy: 339 kJ/mol
Entropy at 298.15 K (vibrations below 60 cm^-1 counted as 60): 409.5 J/(mol K)
Rotational constants (GHz): 1.279, 0.966, 0.553

**NCCN(C=O)Cc1ccncc1, C9H13N3O**

26
C9H13N3O
N 1.958 1.322 0.071
C 2.108 -0.053 -0.385
C 1.425 -0.224 -1.733
N 0.005 0.072 -1.699
C -0.498 1.182 -2.296
O -1.671 1.506 -2.278
C -0.908 -0.844 -1.037
C -1.067 -0.582 0.441
C -0.797 -1.563 1.386
C -0.951 -1.265 2.736
N -1.350 -0.077 3.192
C -1.619 0.858 2.274
C -1.498 0.660 0.905
H 2.559 1.498 0.864
H 1.010 1.477 0.393
H 1.724 -0.797 0.322
H 3.170 -0.258 -0.524
H 1.884 0.459 -2.446
H 1.565 -1.245 -2.095
H 0.275 1.772 -2.806
H -0.544 -1.861 -1.193
H -1.875 -0.738 -1.528
H -0.464 -2.547 1.084
H -0.740 -2.016 3.487
H -1.953 1.814 2.657
H -1.746 1.449 0.207

Vibrational wavenumbers, cm⁻¹: 28, 47, 61, 90, 129, 193, 223, 228, 274, 295, 343, 384, 393, 437, 494, 502, 611, 661, 677, 748, 802, 850, 865, 872, 894, 901, 948, 979, 990, 1007, 1012, 1027, 1091, 1094, 1107, 1115, 1178, 1206, 1235, 1245, 1255, 1264, 1327, 1354, 1366, 1387, 1405, 1418, 1433, 1446, 1467, 1474, 1489, 1512, 1530, 1611, 1647, 1662, 1736, 3002, 3016, 3033, 3051, 3081, 3106, 3109, 3168, 3175, 3186, 3197, 3504, 3590
Zero-point energy: 576 kJ/mol
Entropy at 298.15 K (vibrations below 60 cm^-1 counted as 60): 462.9 J/(mol K)
Rotational constants (GHz): 1.181, 0.605, 0.521

**O=C(O[C@@H]1CCSC1)c1cccnc1, C10H11NO2S**

25
C10H11NO2S
O 1.330 0.321 1.681
C 0.452 -0.065 0.948
O -0.051 0.658 -0.064
C 0.526 1.968 -0.243
C -0.418 2.716 -1.160
C -0.287 2.075 -2.535
S 1.485 1.697 -2.741
C 1.860 1.869 -0.964
C -0.200 -1.394 1.068
C 0.190 -2.235 2.106
C -0.424 -3.471 2.217
C -1.401 -3.813 1.287
N -1.785 -3.019 0.284
C -1.186 -1.831 0.186
H 0.640 2.430 0.735
H -0.097 3.758 -1.200
H -1.441 2.680 -0.788
H -0.862 1.153 -2.593
H -0.600 2.742 -3.333
H 2.436 2.776 -0.794
H 2.438 1.018 -0.615
H 0.956 -1.907 2.794
H -0.158 -4.159 3.005
H -1.900 -4.771 1.348
H -1.502 -1.197 -0.631

Vibrational wavenumbers, cm⁻¹: 30, 38, 70, 89, 117, 173, 182, 257, 306, 382, 395, 408, 439, 489, 523, 625, 658, 705, 712, 716, 746, 758, 846, 854, 860, 903, 920, 960, 964, 991, 996, 1016, 1039, 1043, 1057, 1065, 1127, 1129, 1153, 1184, 1217, 1226, 1259, 1271, 1306, 1323, 1335, 1358, 1360, 1396, 1452, 1476, 1491, 1501, 1515, 1622, 1642, 1774, 3060, 3076, 3077, 3107, 3115, 3136, 3144, 3179, 3201, 3204, 3217
Zero-point energy: 520 kJ/mol
Entropy at 298.15 K (vibrations below 60 cm^-1 counted as 60): 464.9 J/(mol K)
Rotational constants (GHz): 1.415, 0.321, 0.293

**O=C(/C=C/C(F)F)OCc1ccco1, C9H8F2O3**

22
C9H8F2O3
O 1.298 0.027 0.941
C 0.852 0.620 -0.009
C 0.467 2.051 -0.021
C 0.647 2.792 1.069
C 0.284 4.236 1.146
F 1.367 4.953 1.551
F -0.092 4.717 -0.063
O 0.644 0.070 -1.216
C 0.967 -1.337 -1.305
C -0.124 -2.189 -0.786
C -0.372 -2.744 0.427
C -1.616 -3.439 0.304
C -2.024 -3.248 -0.975
O -1.130 -2.489 -1.658
H 0.051 2.457 -0.931
H 1.066 2.352 1.965
H -0.524 4.435 1.851
H 1.883 -1.524 -0.753
H 1.118 -1.514 -2.365
H 0.253 -2.648 1.297
H -2.132 -4.002 1.059
H -2.883 -3.576 -1.531

Vibrational wavenumbers, cm⁻¹: 27, 33, 42, 68, 111, 128, 135, 204, 227, 276, 317, 369, 429, 529, 531, 612, 629, 648, 721, 751, 762, 788, 843, 881, 890, 901, 925, 943, 976, 1001, 1009, 1028, 1040, 1108, 1111, 1184, 1186, 1202, 1256, 1259, 1300, 1327, 1336, 1388, 1407, 1420, 1435, 1481, 1540, 1644, 1728, 1782, 3086, 3104, 3168, 3195, 3225, 3262, 3274, 3292
Zero-point energy: 422 kJ/mol
Entropy at 298.15 K (vibrations below 60 cm^-1 counted as 60): 480.8 J/(mol K)
Rotational constants (GHz): 1.847, 0.241, 0.238

**O=C(/C=C\C(F)F)OCc1ccco1, C9H8F2O3**

22
C9H8F2O3
O -0.799 -0.321 1.126
C 0.179 0.387 1.086
C 0.254 1.820 1.462
C -0.747 2.536 1.976
C -2.129 2.059 2.283
F -3.011 2.818 1.575
F -2.379 2.297 3.601
O 1.389 -0.032 0.684
C 1.442 -1.408 0.237
C 0.996 -1.546 -1.165
C -0.189 -1.880 -1.737
C 0.016 -1.810 -3.151
C 1.307 -1.436 -3.323
O 1.924 -1.270 -2.126
H 1.212 2.287 1.291
H -0.585 3.580 2.214
H -2.314 1.014 2.070
H 2.487 -1.683 0.335
H 0.823 -2.016 0.890
H -1.092 -2.126 -1.208
H -0.699 -2.010 -3.928
H 1.913 -1.259 -4.192

Vibrational wavenumbers, cm⁻¹: 16, 24, 42, 55, 66, 136, 167, 236, 250, 279, 358, 389, 433, 474, 540, 611, 628, 655, 723, 741, 756, 770, 842, 847, 883, 890, 901, 942, 999, 1003, 1016, 1037, 1088, 1096, 1111, 1130, 1185, 1225, 1250, 1257, 1265, 1326, 1364, 1399, 1402, 1432, 1463, 1482, 1541, 1644, 1722, 1778, 3105, 3169, 3178, 3194, 3210, 3263, 3274, 3293
Zero-point energy: 422 kJ/mol
Entropy at 298.15 K (vibrations below 60 cm^-1 counted as 60): 480.9 J/(mol K)
Rotational constants (GHz): 1.613, 0.282, 0.264